Calculated positions (bohr), relaxed molecules. Atoms in the order of the SMILES, hydrogens last

atom x y z
C1 5.339 6.501 -3.945
O2 2.697 6.184 -3.467
C3 2.077 3.931 -2.458
O4 3.619 2.313 -2.006
C5 -0.672 3.862 -1.986
C6 -2.045 2.014 -0.912
C7 -1.389 -0.529 -0.013
C8 0.465 -2.072 -1.092
C9 0.892 -4.485 -0.159
C10 -0.500 -5.406 1.871
C11 -2.365 -3.893 2.931
C12 -3.873 -4.813 5.146
F13 -2.958 -3.923 7.335
F14 -6.288 -4.068 5.014
F15 -3.872 -7.332 5.319
C16 -2.827 -1.490 1.983
H17 5.535 8.389 -4.710
H18 5.992 5.098 -5.296
H19 6.406 6.305 -2.203
H20 -1.638 5.593 -2.475
H21 -4.013 2.492 -0.598
H22 1.567 -1.384 -2.659
H23 2.322 -5.660 -1.019
H24 -0.167 -7.282 2.600
H25 -4.314 -0.348 2.800

Bonds of each atom but hydrogen, with their lengths:
C1: O2 2.704, H17 2.047, H18 2.054, H19 2.052
O2: C1 2.704, C3 2.545
C3: O2 2.545, O4 2.280, C5 2.790
O4: C3 2.280
C5: C3 2.790, C6 2.540, H20 2.042
C6: C5 2.540, C7 2.776, H21 2.049
C7: C6 2.776, C8 2.642, C16 2.641
C8: C7 2.642, C9 2.622, H22 2.035
C9: C8 2.622, C10 2.628, H23 2.041
C10: C9 2.628, C11 2.625, H24 2.040
C11: C10 2.625, C12 2.833, C16 2.624
C12: C11 2.833, F13 2.534, F14 2.531, F15 2.525
F13: C12 2.534
F14: C12 2.531
F15: C12 2.525
C16: C7 2.641, C11 2.624, H25 2.045

Double bonds: C3=O4, C5=C6
Aromatic bonds: C7:C8, C7:C16, C8:C9, C9:C10, C10:C11, C11:C16

SMILES: COC(=O)/C=C\c1cccc(C(F)(F)F)c1


atom x y z
C1 -3.103 5.542 2.566
C2 -2.237 4.665 0.652
C3 -1.149 3.711 -1.680
C4 -2.541 1.465 -2.867
O5 -4.755 0.986 -2.806
N6 -0.716 0.142 -4.196
C7 1.742 0.885 -3.702
O8 3.602 0.020 -4.690
C9 1.640 2.858 -1.617
C10 2.525 1.637 0.879
C11 1.390 -0.925 1.403
C12 2.631 -3.101 0.571
C13 1.582 -5.477 0.958
C14 -0.731 -5.714 2.184
C15 -1.973 -3.564 3.036
C16 -0.918 -1.186 2.652
H17 -3.892 6.295 4.251
H18 -1.312 5.203 -3.105
H19 -1.133 -1.365 -5.281
H20 2.907 4.410 -2.077
H21 2.100 2.945 2.414
H22 4.571 1.449 0.758
H23 4.423 -2.925 -0.398
H24 2.570 -7.142 0.305
H25 -1.551 -7.561 2.484
H26 -3.769 -3.729 3.996
H27 -1.903 0.477 3.314

Bonds of each atom but hydrogen, with their lengths:
C1: C2 2.277, H17 2.007
C2: C1 2.277, C3 2.744
C3: C2 2.744, C4 2.897, C9 2.917, H18 2.070
C4: C3 2.897, O5 2.266, N6 2.617
O5: C4 2.266
N6: C4 2.617, C7 2.615, H19 1.903
C7: N6 2.615, O8 2.277, C9 2.872
O8: C7 2.277
C9: C3 2.917, C7 2.872, C10 2.916, H20 2.056
C10: C9 2.916, C11 2.851, H21 2.061, H22 2.058
C11: C10 2.851, C12 2.640, C16 2.637
C12: C11 2.640, C13 2.626, H23 2.045
C13: C12 2.626, C14 2.629, H24 2.043
C14: C13 2.629, C15 2.625, H25 2.043
C15: C14 2.625, C16 2.630, H26 2.043
C16: C11 2.637, C15 2.630, H27 2.043

Double bonds: C4=O5, C7=O8
Triple bond: C1#C2
Aromatic bonds: C11:C12, C11:C16, C12:C13, C13:C14, C14:C15, C15:C16

SMILES: C#C[C@@H]1C(=O)NC(=O)[C@@H]1Cc1ccccc1


atom x y z
C1 0.407 -3.945 1.770
N2 0.305 -1.242 2.205
C3 -1.800 0.089 1.047
C4 -1.490 0.428 -1.728
C5 -2.646 -0.601 -3.770
C6 -1.432 0.457 -5.950
C7 0.367 2.037 -5.054
O8 0.364 2.053 -2.482
C9 2.327 -0.083 3.290
O10 4.181 -1.230 4.038
C11 2.247 2.767 3.568
Br12 -0.006 3.764 6.301
H13 -1.325 -4.821 2.461
H14 0.597 -4.349 -0.243
H15 2.021 -4.708 2.772
H16 -2.075 1.898 1.979
H17 -3.508 -1.016 1.371
H18 -4.172 -1.943 -3.727
H19 -1.843 0.086 -7.904
H20 1.746 3.230 -5.945
H21 1.614 3.748 1.884
H22 4.118 3.382 4.120

Bonds of each atom but hydrogen, with their lengths:
C1: N2 2.740, H13 2.060, H14 2.062, H15 2.047
N2: C1 2.740, C3 2.747, C9 2.571
C3: N2 2.747, C4 2.813, H16 2.053, H17 2.060
C4: C3 2.813, C5 2.562, O8 2.578
C5: C4 2.562, C6 2.710, H18 2.033
C6: C5 2.710, C7 2.556, H19 2.031
C7: C6 2.556, O8 2.572, H20 2.029
O8: C4 2.578, C7 2.572
C9: N2 2.571, O10 2.305, C11 2.865
O10: C9 2.305
C11: C9 2.865, Br12 3.680, H21 2.049, H22 2.045
Br12: C11 3.680

Double bond: C9=O10
Aromatic bonds: C4:C5, C4:O8, C5:C6, C6:C7, C7:O8

SMILES: CN(Cc1ccco1)C(=O)CBr


atom x y z
O1 -3.226 -4.675 -1.251
C2 -2.714 -2.038 -1.356
C3 -0.743 -1.328 0.550
C4 -1.194 0.275 2.454
C5 0.601 1.065 4.414
C6 -0.295 2.458 6.471
C7 1.320 3.218 8.396
C8 3.870 2.603 8.291
C9 4.792 1.232 6.241
C10 3.177 0.478 4.317
C11 -1.869 -1.401 -4.006
C12 -1.600 1.130 -4.689
C13 -0.794 1.799 -7.091
C14 -0.251 -0.097 -8.825
Cl15 0.754 0.717 -11.832
C16 -0.504 -2.625 -8.185
C17 -1.315 -3.269 -5.767
H18 -3.517 -5.099 0.489
H19 -4.441 -0.970 -0.947
H20 1.082 -2.227 0.305
H21 -3.076 1.079 2.609
H22 -2.283 2.938 6.560
H23 0.588 4.289 9.974
H24 5.135 3.192 9.782
H25 6.776 0.763 6.137
H26 3.929 -0.560 2.727
H27 -2.011 2.597 -3.323
H28 -0.586 3.758 -7.625
H29 -0.075 -4.068 -9.563
H30 -1.532 -5.231 -5.252

Bonds of each atom but hydrogen, with their lengths:
O1: C2 2.688, H18 1.814
C2: O1 2.688, C3 2.832, C11 2.853, H19 2.071
C3: C2 2.832, C4 2.529, H20 2.049
C4: C3 2.529, C5 2.773, H21 2.052
C5: C4 2.773, C6 2.641, C10 2.644
C6: C5 2.641, C7 2.625, H22 2.047
C7: C6 2.625, C8 2.625, H23 2.043
C8: C7 2.625, C9 2.633, H24 2.042
C9: C8 2.633, C10 2.623, H25 2.041
C10: C5 2.644, C9 2.623, H26 2.042
C11: C2 2.853, C12 2.635, C17 2.626
C12: C11 2.635, C13 2.620, H27 2.046
C13: C12 2.620, C14 2.626, H28 2.041
C14: C13 2.626, Cl15 3.273, C16 2.620
Cl15: C14 3.273
C16: C14 2.620, C17 2.630, H29 2.041
C17: C11 2.626, C16 2.630, H30 2.040

Double bond: C3=C4
Aromatic bonds: C5:C6, C5:C10, C6:C7, C7:C8, C8:C9, C9:C10, C11:C12, C11:C17, C12:C13, C13:C14, C14:C16, C16:C17

SMILES: O[C@@H](/C=C/c1ccccc1)c1ccc(Cl)cc1


atom x y z
C1 -3.591 -5.180 0.555
C2 -3.035 -2.753 0.909
C3 -0.430 -1.689 1.197
C4 1.699 -3.566 0.958
C5 4.220 -2.339 1.438
O6 4.539 -0.279 2.342
O7 6.134 -3.868 0.759
O8 -0.001 0.143 -0.811
C9 -0.732 2.499 -0.347
O10 -1.903 3.125 1.522
C11 0.130 4.267 -2.395
C12 -1.292 6.757 -2.679
O13 -1.144 7.948 -4.601
O14 -2.616 7.563 -0.695
H15 -5.532 -5.785 0.387
H16 -2.156 -6.629 0.432
H17 -4.536 -1.366 1.026
H18 -0.281 -0.671 2.979
H19 1.721 -4.442 -0.906
H20 1.472 -5.077 2.342
H21 7.677 -2.979 1.158
H22 2.093 4.743 -1.965
H23 0.142 3.311 -4.210
H24 -2.579 6.263 0.613

Bonds of each atom but hydrogen, with their lengths:
C1: C2 2.515, H15 2.040, H16 2.043
C2: C1 2.515, C3 2.829, H17 2.047
C3: C2 2.829, C4 2.848, O8 2.752, H18 2.058
C4: C3 2.848, C5 2.845, H19 2.060, H20 2.062
C5: C4 2.845, O6 2.272, O7 2.542
O6: C5 2.272
O7: C5 2.542, H21 1.825
O8: C3 2.752, C9 2.510
C9: O8 2.510, O10 2.293, C11 2.840
O10: C9 2.293
C11: C9 2.840, C12 2.881, H22 2.065, H23 2.051
C12: C11 2.881, O13 2.266, O14 2.518
O13: C12 2.266
O14: C12 2.518, H24 1.845

Double bonds: C1=C2, C5=O6, C9=O10, C12=O13

SMILES: C=C[C@@H](CC(=O)O)OC(=O)CC(=O)O


atom x y z
C1 -3.247 3.705 -8.677
C2 -2.576 2.643 -6.496
C3 -0.050 1.453 -6.010
C4 1.391 2.858 -3.988
C5 1.983 1.886 -1.790
C6 2.544 0.894 0.405
C7 0.847 0.978 2.684
C8 0.031 -1.645 3.500
C9 -1.341 -1.965 6.057
C10 0.118 -4.466 6.424
C11 2.063 -3.509 4.471
H12 -5.086 4.555 -8.929
H13 -1.968 3.739 -10.272
H14 -3.891 2.644 -4.923
H15 1.042 1.446 -7.760
H16 -0.292 -0.504 -5.412
H17 1.913 4.797 -4.398
H18 4.330 -0.098 0.607
H19 -0.802 2.146 2.276
H20 1.862 1.866 4.252
H21 -1.063 -2.539 1.995
H22 -3.396 -2.023 6.056
H23 -0.705 -0.534 7.396
H24 0.787 -4.922 8.311
H25 -0.952 -6.063 5.687
H26 3.596 -2.485 5.396
H27 2.859 -4.861 3.144

Bonds of each atom but hydrogen, with their lengths:
C1: C2 2.517, H12 2.042, H13 2.045
C2: C1 2.517, C3 2.834, H14 2.050
C3: C2 2.834, C4 2.853, H15 2.063, H16 2.061
C4: C3 2.853, C5 2.475, H17 2.049
C5: C4 2.475, C6 2.473
C6: C5 2.473, C7 2.843, H18 2.053
C7: C6 2.843, C8 2.866, H19 2.062, H20 2.068
C8: C7 2.866, C9 2.919, C11 2.923, H21 2.064
C9: C8 2.919, C10 2.919, H22 2.056, H23 2.060
C10: C9 2.919, C11 2.918, H24 2.053, H25 2.059
C11: C8 2.923, C10 2.918, H26 2.063, H27 2.055

Double bonds: C1=C2, C4=C5, C5=C6

SMILES: C=CCC=C=CCC1CCC1


atom x y z
C1 -2.992 4.415 0.307
C2 -2.915 1.882 1.672
C3 -2.654 -0.342 -0.110
C4 -2.668 -2.973 1.120
O5 -4.026 -4.062 2.588
N6 -0.467 -3.624 -0.062
C7 -0.013 -1.126 -1.171
C8 2.306 0.222 -0.159
C9 4.737 -0.862 -1.203
O10 4.895 -3.449 -0.467
H11 -1.274 4.740 -0.784
H12 -3.195 5.971 1.637
H13 -4.581 4.485 -1.003
H14 -4.658 1.614 2.743
H15 -1.385 1.863 3.055
H16 -4.066 -0.225 -1.608
H17 0.775 -5.030 0.264
H18 0.059 -1.187 -3.235
H19 2.342 0.107 1.899
H20 2.223 2.218 -0.681
H21 4.746 -0.707 -3.266
H22 6.351 0.193 -0.467
H23 6.460 -4.126 -1.073

Bonds of each atom but hydrogen, with their lengths:
C1: C2 2.878, H11 2.061, H12 2.057, H13 2.061
C2: C1 2.878, C3 2.862, H14 2.063, H15 2.063
C3: C2 2.862, C4 2.904, C7 2.952, H16 2.062
C4: C3 2.904, O5 2.277, N6 2.582
O5: C4 2.277
N6: C4 2.582, C7 2.771, H17 1.904
C7: C3 2.952, N6 2.771, C8 2.867, H18 2.066
C8: C7 2.867, C9 2.859, H19 2.062, H20 2.065
C9: C8 2.859, O10 2.694, H21 2.069, H22 2.064
O10: C9 2.694, H23 1.810

Double bond: C4=O5

SMILES: CC[C@@H]1C(=O)N[C@@H]1CCO


atom x y z
N1 -5.800 -0.237 -0.884
C2 -3.625 -0.335 -0.671
C3 -0.946 -0.605 -0.452
N4 0.359 1.266 0.366
N5 2.895 0.970 0.430
H6 -0.122 -2.404 -1.010
H7 3.698 2.172 1.662
H8 3.542 -0.825 0.561

Bonds of each atom but hydrogen, with their lengths:
N1: C2 2.188
C2: N1 2.188, C3 2.701
C3: C2 2.701, N4 2.423, H6 2.056
N4: C3 2.423, N5 2.554
N5: N4 2.554, H7 1.899, H8 1.913

Double bond: C3=N4
Triple bond: N1#C2

SMILES: N#C/C=N/N